## Reaction enthalpies from bond strengths, computed (gas phase, 298.15 K, bond dissociation enthalpies in kJ/mol, machine-learned potential, ±2 kJ/mol)

C#CCNc1cccc(OC)c1 + F → C#CF + CNc1cccc(OC)c1
Broken: C-C in C#CCNc1cccc(OC)c1 477.2, F-H in F 570.3
Formed: C-F in C#CF 542.4, C-H in CNc1cccc(OC)c1 382.7
ΔH = 1047.5 - 925.1 = 122.4 kJ/mol

C#CCNc1cccc(SC)c1 + N → CSN + C#CCNc1ccccc1
Broken: S-C in C#CCNc1cccc(SC)c1 359.8, N-H in N 448.6
Formed: S-N in CSN 280.9, C-H in C#CCNc1ccccc1 470.1
ΔH = 808.4 - 751.0 = 57.4 kJ/mol